Acidities (calculated, isolated molecules, 298.15 K, machine-learned potential, ±0.02 eV)

CCC1CCCC1C=O

ion formed	atom	deprotonation enthalpy (eV)
CCC1CCC[C-]1C=O	C	15.742

CCC1CCCC1CO

ion formed	atom	deprotonation enthalpy (eV)
CCC1CCCC1C[O-]	O	16.181